Conformers (calculated, isolated molecules, atoms numbered as in the SMILES, hydrogens last, from a machine-learned potential, ±0.1 kcal/mol)

OB(O)[C@@H]1C[C@@H]1c1ccc(C(F)(F)F)cc1:

conformer: shape | energy above the lowest (kcal/mol)
- 1: H17-O1-B2-O3 -174°; O1-B2-O3-H18 0°; O1-B2-C4-C5 43°; C5-C6-C7-C8 30°; C9-C10-C11-F12 -134° | 0.00
- 2: H17-O1-B2-O3 180°; O1-B2-O3-H18 -3°; O1-B2-C4-C5 -165°; C5-C6-C7-C8 33°; C9-C10-C11-F12 91° | 0.78
- 3: H17-O1-B2-O3 -179°; O1-B2-O3-H18 -173°; O1-B2-C4-C5 -133°; C5-C6-C7-C8 32°; C9-C10-C11-F12 -122° | 2.49
- 4: H17-O1-B2-O3 -1°; O1-B2-O3-H18 -5°; O1-B2-C4-C5 -168°; C5-C6-C7-C8 -147°; C9-C10-C11-F12 96° | 2.95
- 5: H17-O1-B2-O3 -2°; O1-B2-O3-H18 -5°; O1-B2-C4-C5 -169°; C5-C6-C7-C8 38°; C9-C10-C11-F12 96° | 2.98

OB(O)[C@@H]1C[C@H]1c1ccc(C(F)(F)F)cc1:

- 1: H17-O1-B2-O3 0°; O1-B2-O3-H18 180°; O1-B2-C4-C5 31°; C5-C6-C7-C8 -147°; C9-C10-C11-F12 -22° | 0.00
- 2: H17-O1-B2-O3 179°; O1-B2-O3-H18 0°; O1-B2-C4-C5 29°; C5-C6-C7-C8 -145°; C9-C10-C11-F12 -24° | 1.53
- 3: H17-O1-B2-O3 -1°; O1-B2-O3-H18 178°; O1-B2-C4-C5 -153°; C5-C6-C7-C8 -51°; C9-C10-C11-F12 -151° | 2.60
- 4: H17-O1-B2-O3 0°; O1-B2-O3-H18 0°; O1-B2-C4-C5 33°; C5-C6-C7-C8 119°; C9-C10-C11-F12 116° | 3.93

OB(O)[C@@H]1C[C@@H]1c1ccccc1:

- 1: H13-O1-B2-O3 1°; O1-B2-O3-H14 -173°; O1-B2-C4-C5 -131°; C5-C6-C7-C8 -152° | 0.00
- 2: H13-O1-B2-O3 -178°; O1-B2-O3-H14 -173°; O1-B2-C4-C5 -130°; C5-C6-C7-C8 31° | 2.36
- 3: H13-O1-B2-O3 -1°; O1-B2-O3-H14 -6°; O1-B2-C4-C5 -171°; C5-C6-C7-C8 40° | 4.06
- 4: H13-O1-B2-O3 -6°; O1-B2-O3-H14 -1°; O1-B2-C4-C5 10°; C5-C6-C7-C8 33° | 4.06

OB(O)[C@@H]1C[C@H]1c1ccccc1:

- 1: H13-O1-B2-O3 -180°; O1-B2-O3-H14 0°; O1-B2-C4-C5 -149°; C5-C6-C7-C8 133° | 0.00
- 2: H13-O1-B2-O3 0°; O1-B2-O3-H14 180°; O1-B2-C4-C5 -147°; C5-C6-C7-C8 130° | 1.12
- 3: H13-O1-B2-O3 0°; O1-B2-O3-H14 0°; O1-B2-C4-C5 33°; C5-C6-C7-C8 112° | 2.81

O[C@@H]1C[C@@H]1C(F)(F)F:

- 1: H9-O1-C2-C3 143°; C3-C4-C5-F6 -17° | 0.00
- 2: H9-O1-C2-C3 -70°; C3-C4-C5-F6 98° | 1.04

O[C@@H]1C[C@@H]1C(F)F:

- 1: H8-O1-C2-C3 148°; C3-C4-C5-F6 93° | 0.00
- 2: H8-O1-C2-C3 33°; C3-C4-C5-F6 88° | 1.91
- 3: H8-O1-C2-C3 46°; C3-C4-C5-F6 -33° | 2.35
- 4: H8-O1-C2-C3 -69°; C3-C4-C5-F6 -22° | 3.89